Ge6 clusters (±0.05 eV), calculated

| isomer | shape | neighbours per atom | mean bond (Å) | relative energy (eV) |
| --- | --- | --- | --- | --- |
| A | compact | 4.3 | 2.65 | 0.0 |
| B | round | 4.0 | 2.60 | 0.8 |
| C | flat | 3.0 | 2.50 | 1.7 |
| D | flattened | 3.0 | 2.51 | 1.8 |

Isomer A (Å):
Ge (-0.87, 1.44, -1.27); Ge (0.40, -0.42, -2.35); Ge (-1.19, 1.54, -3.75); Ge (1.56, 1.70, -0.75); Ge (-0.04, 3.63, -2.16); Ge (1.25, 1.76, -3.23)

Isomer B (Å):
Ge (1.96, -0.90, -0.31); Ge (1.08, -1.45, 2.14); Ge (0.30, 1.12, -0.79); Ge (1.87, 0.97, 1.35); Ge (-0.49, -1.29, 0.01); Ge (-0.58, 0.57, 1.66)

Isomer C (Å):
6
Ge6
Ge      1.523      0.880     -0.157
Ge     -2.123     -1.439      0.273
Ge      0.261     -1.370     -0.566
Ge     -3.316      0.699     -0.032
Ge      2.580     -1.237     -0.859
Ge     -1.000      0.837     -0.348

Si clusters, the lowest found of each size (errors not measured)

- Si3: shape flat, energy per atom above Si14 1.21 eV
- Si4: shape flat, energy per atom above Si14 0.69 eV
- Si5: shape round, energy per atom above Si14 0.47 eV
- Si6: shape compact, energy per atom above Si14 0.26 eV
- Si7: shape compact, energy per atom above Si14 0.13 eV
- Si8: shape compact, energy per atom above Si14 0.22 eV
- Si9: shape round, energy per atom above Si14 0.12 eV
- Si10: shape round, energy per atom above Si14 0.01 eV
- Si11: shape round, energy per atom above Si14 0.07 eV
- Si12: shape long, energy per atom above Si14 0.04 eV
- Si13: shape compact, energy per atom above Si14 0.04 eV
- Si14: shape compact, energy per atom above Si14 0.00 eV